Computed reaction enthalpies from bond strengths (gas phase, 298.15 K, bond dissociation enthalpies in kJ/mol, machine-learned potential, ±2 kJ/mol)

CC(C)c1nnc[nH]1 + ClCl -> CCl + CC(Cl)c1nnc[nH]1; broken C-C in CC(C)c1nnc[nH]1 326.3, Cl-Cl in ClCl 242.0; formed C-Cl in CCl 349.7, C-Cl in CC(Cl)c1nnc[nH]1 305.0; ΔH 568.3 - 654.7 = -86.4 kJ/mol

CC(C)c1nncs1 + ClCl -> Cl + CC(C)c1nnc(Cl)s1; broken H-C in CC(C)c1nncs1 474.2, Cl-Cl in ClCl 242.0; formed H-Cl in Cl 431.1, C-Cl in CC(C)c1nnc(Cl)s1 392.0; ΔH 716.2 - 823.1 = -106.9 kJ/mol